Reaction energies, computed (gas phase, 298.15 K, ±0.04 eV):

reaction	type	ΔH (eV)
COC(=O)c1cccc(S(N)(=O)=O)c1 + ClCl ⇌ COC(=O)c1cc(Cl)cc(S(N)(=O)=O)c1 + Cl	chlorination of the aromatic ring	-1.211
COC(=O)c1cccc(S(N)(=O)=O)c1 + ClCl ⇌ NS(=O)(=O)c1cccc(C(=O)OCCl)c1 + Cl	chlorination of a saturated carbon	-1.200
COC(=O)c1cccc2c(NN)cccc12 + ClCl ⇌ COC(=O)c1c(Cl)ccc2c(NN)cccc12 + Cl	chlorination of the aromatic ring	-1.147
COC(=O)c1cccc2c(NN)cccc12 + ClCl ⇌ NNc1cccc2c(C(=O)OCCl)cccc12 + Cl	chlorination of a saturated carbon	-1.167
COC(=O)c1cccc2c1CCCC2 + ClCl ⇌ COC(=O)c1c(Cl)ccc2c1CCCC2 + Cl	chlorination of the aromatic ring	-1.152
COC(=O)c1cccc2c1CCCC2 + ClCl ⇌ COC(=O)c1ccc(Cl)c2c1CCCC2 + Cl	chlorination of the aromatic ring	-1.300
COC(=O)c1cccc2cc(C(=O)O)ccc12 + ClCl ⇌ COC(=O)c1cccc2cc(C(=O)O)c(Cl)cc12 + Cl	chlorination of the aromatic ring	-1.023
COC(=O)c1cccc2cc(C(=O)O)ccc12 + ClCl ⇌ O=C(O)c1ccc2c(C(=O)OCCl)cccc2c1 + Cl	chlorination of a saturated carbon	-1.225
COC(=O)c1cccc2cc(C(F)(F)F)ccc12 + O ⇌ CO + O=C(O)c1cccc2cc(C(F)(F)F)ccc12	hydrolysis of the C(=O)-O bond	0.216
COC(=O)c1cccc2cc(C(F)(F)F)ccc12 + ClCl ⇌ COC(=O)c1cccc2c(Cl)c(C(F)(F)F)ccc12 + Cl	chlorination of the aromatic ring	-1.075
COC(=O)c1ccccc1CC(F)(F)F + O[N+](=O)[O-] ⇌ COC(=O)c1ccc([N+](=O)[O-])cc1CC(F)(F)F + O	nitration of the aromatic ring with nitric acid	-1.248
COC(=O)c1ccccc1CC(F)(F)F + O ⇌ CO + O=C(O)c1ccccc1CC(F)(F)F	hydrolysis of the C(=O)-O bond	0.228